Computed reaction energies (isolated molecules, 298.15 K, machine-learned potential, ±0.9 kcal/mol)

reaction	ΔH (kcal/mol)	Gibbs energy of reaction (kcal/mol)
CO[SiH2]Oc1ccccc1 + O[N+](=O)[O-] → CO[SiH2]Oc1ccccc1[N+](=O)[O-] + O	-26.7	-24.9
CCc1cccc2ccc(OC(C)=O)cc12 + O → CC(=O)O + CCc1cccc2ccc(O)cc12	-2.1	-3.4
OC(C(Cl)c1ccc(Br)cn1)n1cnnc1Cn1nccn1 + ClCl → OC(C(Cl)c1ncc(Br)cc1Cl)n1cnnc1Cn1nccn1 + Cl	-25.7	-24.7